Calculated enthalpies of homolysis (gas phase, 298.15 K, some bonds left out, ±0.7 kcal/mol):

C=CC(CCc1ncn(C=O)n1)C1(NC)CCCC1N(O)CO:

{"bond": "N-O", "radicals_formed": "C=CC(CCc1ncn(C=O)n1)C1(NC)CCCC1[N]CO + [OH]", "enthalpy_of_homolysis_kcal_per_mol": 62.4}
{"bond": "C-C", "radicals_formed": "C=C[CH]CCc1ncn(C=O)n1 + CN[C]1CCCC1N(O)CO", "enthalpy_of_homolysis_kcal_per_mol": 64.9}
{"bond": "C-N", "radicals_formed": "C=CC(CCc1ncn(C=O)n1)C1(NC)[CH]CCC1 + OC[N]O", "enthalpy_of_homolysis_kcal_per_mol": 69.6}
{"bond": "C-N", "radicals_formed": "C=CC(CCc1ncn(C=O)n1)C1(NC)CCCC1[N]O + [CH2]O", "enthalpy_of_homolysis_kcal_per_mol": 72.2}
{"bond": "C-C", "radicals_formed": "C=C[CH]C1(NC)CCCC1N(O)CO + [CH2]Cc1ncn(C=O)n1", "enthalpy_of_homolysis_kcal_per_mol": 77.0}
{"bond": "C-N", "radicals_formed": "C=CC(CCc1ncn(C=O)n1)[C]1CCCC1N(O)CO + C[NH]", "enthalpy_of_homolysis_kcal_per_mol": 77.9}
{"bond": "O-H", "radicals_formed": "C=CC(CCc1ncn(C=O)n1)C1(NC)CCCC1N([O])CO + [H]", "enthalpy_of_homolysis_kcal_per_mol": 78.3}
{"bond": "C-N", "radicals_formed": "C=CC(CCc1ncn(C=O)n1)C1([NH])CCCC1N(O)CO + [CH3]", "enthalpy_of_homolysis_kcal_per_mol": 78.3}
{"bond": "C-H", "radicals_formed": "C=C[C](CCc1ncn(C=O)n1)C1(NC)CCCC1N(O)CO + [H]", "enthalpy_of_homolysis_kcal_per_mol": 82.0}
{"bond": "C-C", "radicals_formed": "[CH2]C(C=C)C1(NC)CCCC1N(O)CO + [CH2]c1ncn(C=O)n1", "enthalpy_of_homolysis_kcal_per_mol": 82.3}
{"bond": "C-H", "radicals_formed": "C=CC(C[CH]c1ncn(C=O)n1)C1(NC)CCCC1N(O)CO + [H]", "enthalpy_of_homolysis_kcal_per_mol": 91.8}
{"bond": "C-O", "radicals_formed": "[CH2]N(O)C1CCCC1(NC)C(C=C)CCc1ncn(C=O)n1 + [OH]", "enthalpy_of_homolysis_kcal_per_mol": 92.1}
{"bond": "C-H", "radicals_formed": "C=CC(CCc1ncn(C=O)n1)C1(NC)CCCC1N(O)[CH]O + [H]", "enthalpy_of_homolysis_kcal_per_mol": 92.7}
{"bond": "C-H", "radicals_formed": "[CH2]NC1(C(C=C)CCc2ncn(C=O)n2)CCCC1N(O)CO + [H]", "enthalpy_of_homolysis_kcal_per_mol": 93.3}
{"bond": "C-N", "radicals_formed": "C=CC(CCC1=N[N]C=N1)C1(NC)CCCC1N(O)CO + [CH]=O", "enthalpy_of_homolysis_kcal_per_mol": 93.9}
{"bond": "C-H", "radicals_formed": "C=CC(CCc1ncn(C=O)n1)C1(NC)CCC[C]1N(O)CO + [H]", "enthalpy_of_homolysis_kcal_per_mol": 95.0}
{"bond": "N-H", "radicals_formed": "C=CC(CCc1ncn(C=O)n1)C1([N]C)CCCC1N(O)CO + [H]", "enthalpy_of_homolysis_kcal_per_mol": 95.9}
{"bond": "C-H", "radicals_formed": "C=CC(CCc1ncn(C=O)n1)C1(NC)[CH]CCC1N(O)CO + [H]", "enthalpy_of_homolysis_kcal_per_mol": 97.2}
{"bond": "C-C", "radicals_formed": "[CH]=C + CNC1([CH]CCc2ncn(C=O)n2)CCCC1N(O)CO", "enthalpy_of_homolysis_kcal_per_mol": 97.4}
{"bond": "C-H", "radicals_formed": "C=CC(CCc1ncn(C=O)n1)C1(NC)CC[CH]C1N(O)CO + [H]", "enthalpy_of_homolysis_kcal_per_mol": 98.4}
{"bond": "C-H", "radicals_formed": "C=CC(CCc1ncn([C]=O)n1)C1(NC)CCCC1N(O)CO + [H]", "enthalpy_of_homolysis_kcal_per_mol": 98.9}
{"bond": "C-H", "radicals_formed": "C=CC(CCc1ncn(C=O)n1)C1(NC)C[CH]CC1N(O)CO + [H]", "enthalpy_of_homolysis_kcal_per_mol": 99.2}
{"bond": "C-H", "radicals_formed": "C=CC([CH]Cc1ncn(C=O)n1)C1(NC)CCCC1N(O)CO + [H]", "enthalpy_of_homolysis_kcal_per_mol": 99.5}
{"bond": "C-H", "radicals_formed": "C=[C]C(CCc1ncn(C=O)n1)C1(NC)CCCC1N(O)CO + [H]", "enthalpy_of_homolysis_kcal_per_mol": 107.3}
{"bond": "C-H", "radicals_formed": "[CH]=CC(CCc1ncn(C=O)n1)C1(NC)CCCC1N(O)CO + [H]", "enthalpy_of_homolysis_kcal_per_mol": 112.8}
{"bond": "C-C", "radicals_formed": "[CH2]CC(C=C)C1(NC)CCCC1N(O)CO + O=Cn1cn[c]n1", "enthalpy_of_homolysis_kcal_per_mol": 114.5}
{"bond": "C-H", "radicals_formed": "C=CC(CCc1n[c]n(C=O)n1)C1(NC)CCCC1N(O)CO + [H]", "enthalpy_of_homolysis_kcal_per_mol": 119.9}

c1c[nH]c(COc2ccc3cccnc3c2)c1:

{"bond": "C-O", "radicals_formed": "[CH2]c1ccc[nH]1 + [O]c1ccc2cccnc2c1", "enthalpy_of_homolysis_kcal_per_mol": 52.6}
{"bond": "C-H", "radicals_formed": "[CH](Oc1ccc2cccnc2c1)c1ccc[nH]1 + [H]", "enthalpy_of_homolysis_kcal_per_mol": 84.6}
{"bond": "N-H", "radicals_formed": "C1=C[N]C(COc2ccc3cccnc3c2)=C1 + [H]", "enthalpy_of_homolysis_kcal_per_mol": 92.8}
{"bond": "C-O", "radicals_formed": "[O]Cc1ccc[nH]1 + [c]1ccc2cccnc2c1", "enthalpy_of_homolysis_kcal_per_mol": 102.5}
{"bond": "C-H", "radicals_formed": "[c]1ccc2ccc(OCc3ccc[nH]3)cc2n1 + [H]", "enthalpy_of_homolysis_kcal_per_mol": 106.0}
{"bond": "C-C", "radicals_formed": "[c]1ccc[nH]1 + [CH2]Oc1ccc2cccnc2c1", "enthalpy_of_homolysis_kcal_per_mol": 108.9}
{"bond": "C-H", "radicals_formed": "[c]1ccnc2cc(OCc3ccc[nH]3)ccc12 + [H]", "enthalpy_of_homolysis_kcal_per_mol": 112.2}
{"bond": "C-H", "radicals_formed": "[c]1cc(OCc2ccc[nH]2)cc2ncccc12 + [H]", "enthalpy_of_homolysis_kcal_per_mol": 112.9}
{"bond": "C-H", "radicals_formed": "[c]1cnc2cc(OCc3ccc[nH]3)ccc2c1 + [H]", "enthalpy_of_homolysis_kcal_per_mol": 113.5}
{"bond": "C-H", "radicals_formed": "[c]1c(OCc2ccc[nH]2)ccc2cccnc12 + [H]", "enthalpy_of_homolysis_kcal_per_mol": 114.5}
{"bond": "C-H", "radicals_formed": "[c]1cc2cccnc2cc1OCc1ccc[nH]1 + [H]", "enthalpy_of_homolysis_kcal_per_mol": 114.6}
{"bond": "C-H", "radicals_formed": "[c]1c[nH]c(COc2ccc3cccnc3c2)c1 + [H]", "enthalpy_of_homolysis_kcal_per_mol": 119.4}
{"bond": "C-H", "radicals_formed": "[c]1cc[nH]c1COc1ccc2cccnc2c1 + [H]", "enthalpy_of_homolysis_kcal_per_mol": 119.5}
{"bond": "C-H", "radicals_formed": "[c]1ccc(COc2ccc3cccnc3c2)[nH]1 + [H]", "enthalpy_of_homolysis_kcal_per_mol": 119.7}